## Reaction energies (calculated, gas phase, 298.15 K, machine-learned potential, ±3 kJ/mol)

reaction	type	reaction enthalpy (kJ/mol)	Gibbs energy of reaction (kJ/mol)	log10 K
CC(=O)Nc1ccc(C=O)cn1 + C (methane) → C=O (formaldehyde) + CC(=O)Nc1ccc(C)cn1	exchange of groups with methane	52	43	-7.6
NC(=O)c1cncn1C(=O)CCl + C (methane) → Cc1cncn1C(=O)CCl + NC=O (formamide)	exchange of groups with methane	29	16	-2.9
CC(=O)CN(C)C + NO (hydroxylamine) → CC(CN(C)C)=NO + O (water)	oxime formation	-50	-44	7.6
CC(C)C1CCCC(C(N)=O)C1 + ClCl (chlorine) → CC(C)C1CCC(Cl)C(C(N)=O)C1 + Cl (hydrogen chloride)	chlorination of a saturated carbon	-137	-132	23.2
Cc1cncc(C(C)(C)C)c1 + O[N+](=O)[O-] (nitric acid) → Cc1cncc(C(C)(C)C)c1[N+](=O)[O-] + O (water)	nitration of the aromatic ring with nitric acid	-99	-90	15.8